**Computed conformers of CC(=O)OC[C@H](F)c1ccc(C#N)cc1 (gas phase, atoms numbered as in the SMILES, hydrogens last, ±0.1 kcal/mol)**

{"conformer": "1", "shape": "C1-C2-O4-C5 -179°; C2-O4-C5-C6 -80°; O4-C5-C6-F7 -69°; C5-C6-C8-C9 -75°", "delta_e_kcal_per_mol": 0.00}
{"conformer": "2", "shape": "C1-C2-O4-C5 178°; C2-O4-C5-C6 -80°; O4-C5-C6-F7 -68°; C5-C6-C8-C9 -75°", "delta_e_kcal_per_mol": 0.05}
{"conformer": "3", "shape": "C1-C2-O4-C5 180°; C2-O4-C5-C6 71°; O4-C5-C6-F7 165°; C5-C6-C8-C9 -99°", "delta_e_kcal_per_mol": 1.13}
{"conformer": "4", "shape": "C1-C2-O4-C5 -179°; C2-O4-C5-C6 179°; O4-C5-C6-F7 -66°; C5-C6-C8-C9 -83°", "delta_e_kcal_per_mol": 1.30}